# Geometry, calculated (gas phase, Å, at the energy minimum)

## C=C[C@H](CO)N/C=C\CC(=O)O, C8H13NO3

25
C=C[C@H](CO)N/C=C\CC(=O)O
C 0.4571 2.6740 2.5681
C 0.4859 2.3399 1.2795
C 0.8355 0.9703 0.7813
C 2.1244 0.9916 -0.0333
O 2.6111 -0.3014 -0.3260
N -0.2350 0.4475 -0.0634
C -1.2871 -0.2220 0.5233
C -2.0933 -1.0934 -0.1051
C -1.9219 -1.4442 -1.5651
C -0.6684 -2.2528 -1.7520
O 0.4422 -1.7857 -1.8941
O -0.8797 -3.5735 -1.7059
H 0.2088 3.6758 2.8867
H 0.6841 1.9477 3.3380
H 0.2411 3.0717 0.5170
H 1.0064 0.3082 1.6368
H 2.8981 1.4853 0.5502
H 1.9628 1.5766 -0.9463
H 2.0052 -0.7545 -0.9208
H 0.0927 0.0139 -0.9126
H -1.4631 0.0283 1.5619
H -2.8997 -1.5517 0.4439
H -1.8197 -0.5412 -2.1695
H -2.7743 -2.0146 -1.9223
H -0.0131 -3.9959 -1.7704

Rotational constants (GHz): 1.541, 0.533, 0.422

## O=[N+]([O-])c1ccc(/C=C/[C@H](O)[N+](=O)[O-])cc1, C9H8N2O5

24
O=[N+]([O-])c1ccc(/C=C/[C@H](O)[N+](=O)[O-])cc1
O 0.9831 -2.9279 -4.2234
N -0.0962 -2.8613 -3.6539
O -1.1079 -3.4519 -4.0017
C -0.1835 -2.0080 -2.4629
C 0.9487 -1.3216 -2.0468
C 0.8602 -0.5129 -0.9266
C -0.3446 -0.3898 -0.2239
C -0.4788 0.4542 0.9681
C 0.5320 0.9561 1.6806
C 0.3010 1.8153 2.8895
O -1.0068 2.1424 3.1487
N 1.1060 3.0977 2.6489
O 2.3119 3.0177 2.7757
O 0.4777 4.0834 2.3007
C -1.4660 -1.0873 -0.6818
C -1.3950 -1.9048 -1.8008
H 1.8670 -1.4220 -2.6033
H 1.7317 0.0413 -0.6096
H -1.4891 0.6607 1.3004
H 1.5692 0.7578 1.4433
H 0.7516 1.3839 3.7810
H -1.2167 2.9184 2.6117
H -2.4036 -0.9906 -0.1516
H -2.2517 -2.4507 -2.1621

Rotational constants (GHz): 1.706, 0.179, 0.167

## O=[N+]([O-])c1ccc(/C=C\[C@H](O)[N+](=O)[O-])cc1, C9H8N2O5

24
O=[N+]([O-])c1ccc(/C=C\[C@H](O)[N+](=O)[O-])cc1
O 4.6542 1.4023 1.3938
N 3.6237 1.9321 1.0058
O 3.4151 3.1358 0.9999
C 2.5551 1.0550 0.5093
C 1.3724 1.6250 0.0694
C 0.3643 0.7923 -0.3994
C 0.5415 -0.5947 -0.4218
C -0.4963 -1.5195 -0.9068
C -1.8094 -1.4829 -0.6555
C -2.5087 -0.5262 0.2582
O -3.3132 -1.1503 1.1863
N -3.3830 0.3733 -0.6227
O -2.8728 1.3748 -1.0897
O -4.5199 -0.0166 -0.8298
C 1.7630 -1.1317 0.0024
C 2.7734 -0.3144 0.4818
H 1.2559 2.6969 0.0875
H -0.5511 1.2261 -0.7757
H -0.1341 -2.3482 -1.5045
H -2.4501 -2.2487 -1.0767
H -1.8318 0.1450 0.7752
H -4.0772 -1.5105 0.7199
H 1.9146 -2.2020 -0.0327
H 3.7143 -0.7130 0.8258

Rotational constants (GHz): 1.279, 0.232, 0.211

## COc1ccc(/C=C\S(C)(=O)=O)cc1, C10H12O3S

26
COc1ccc(/C=C\S(C)(=O)=O)cc1
C 0.3329 -0.6126 -4.2295
O -0.8121 -0.1281 -3.5503
C -0.6612 0.2057 -2.2473
C -1.8021 0.7043 -1.6124
C -1.7411 1.0774 -0.2858
C -0.5580 0.9435 0.4592
C -0.5932 1.3646 1.8610
C 0.0930 0.9602 2.9414
S 1.2828 -0.3280 3.0949
C 0.4693 -1.7581 2.4535
O 1.4569 -0.5204 4.5047
O 2.4290 -0.0633 2.2714
C 0.5771 0.4623 -0.1944
C 0.5315 0.0955 -1.5366
H 1.1274 0.1345 -4.2412
H 0.0111 -0.8172 -5.2446
H 0.7024 -1.5310 -3.7713
H -2.7147 0.7985 -2.1823
H -2.6271 1.4724 0.1943
H -1.3389 2.1261 2.0675
H -0.1014 1.4070 3.9066
H 1.1980 -2.5627 2.5260
H 0.1916 -1.5869 1.4171
H -0.3989 -1.9692 3.0707
H 1.5138 0.3884 0.3380
H 1.4318 -0.2631 -2.0107

Rotational constants (GHz): 1.486, 0.298, 0.268

## O/N=C(\OC(F)(F)F)c1ccc[nH]1, C6H5F3N2O2

18
O/N=C(\OC(F)(F)F)c1ccc[nH]1
O -1.2862 -2.7426 0.2777
N -0.1487 -1.9443 0.3151
C -0.4341 -0.7013 0.2670
O -1.7177 -0.1992 0.2508
C -2.4891 -0.3563 -0.8586
F -2.9558 0.8348 -1.2170
F -3.5289 -1.1311 -0.6058
F -1.8148 -0.8626 -1.8808
C 0.6021 0.3003 0.3105
C 0.5144 1.6748 0.2302
C 1.8355 2.1782 0.3093
C 2.6798 1.0983 0.4351
N 1.9218 -0.0353 0.4365
H -0.9187 -3.6288 0.2951
H -0.3981 2.2348 0.1299
H 2.1353 3.2104 0.2783
H 3.7500 1.0500 0.5220
H 2.2533 -0.9801 0.5046

Rotational constants (GHz): 1.520, 0.552, 0.440